Calculated geometry of CP(C)[C@@]12CCCC[C@]1(/N=C\c1cnccc1Cl)CCCNCC2, C19H29ClN3P (gas phase, Å, at the energy minimum)

Rotational constants (GHz): 0.370, 0.148, 0.128

53
CP(C)[C@@]12CCCC[C@]1(/N=C\c1cnccc1Cl)CCCNCC2 C19H29ClN3P
C -1.2398 3.0747 -1.3098
N 1.1810 -0.7223 -3.2547
C -2.5807 -2.6453 4.3198
H 2.7165 1.3359 -1.1120
H 1.7716 2.1986 2.3370
H 0.2672 3.4408 -3.5043
H 1.8745 -2.7336 -3.2531
C -0.1550 -0.3110 -0.0586
C 0.6644 0.8716 -0.7131
C -2.3152 0.0816 1.0973
H 0.4741 -3.4023 -1.3440
H 1.5849 3.0781 -2.3896
H 1.3000 2.0561 -3.8150
H 0.1488 -2.4832 -3.5620
C -2.3851 -2.2570 2.0869
H 2.6439 1.0535 1.3381
H -2.3357 -2.6731 1.0896
H -0.5535 3.7965 -0.8663
P -0.4209 1.6174 -2.0986
H 2.4864 -0.2461 -0.4644
H -3.2111 0.7048 1.0543
C 0.8197 2.6303 -3.0278
H -1.7866 3.5731 -2.1121
H 1.6065 -2.1581 -0.9177
C -2.3443 -0.8689 2.2486
H -0.0780 2.2874 0.7456
C 0.5616 -0.8303 1.2008
N -1.4677 0.3061 0.1805
C 0.8562 0.2470 2.2377
C -2.4853 -0.3995 3.5519
C 2.3346 -0.1248 -2.6070
H 2.6856 0.6802 -3.2474
C 0.9967 -2.1323 -2.9706
C -2.5905 -1.2886 4.6104
H 3.1669 -0.8407 -2.5335
H -0.0755 0.6464 2.6433
H -0.0148 -1.6434 1.6396
H 1.4147 2.7812 -0.0305
Cl -2.5234 1.2988 3.8645
H 1.5083 -1.2798 0.8982
H -2.6571 -3.3709 5.1185
C -0.4717 -1.4846 -1.0107
C 0.8889 1.9233 0.3964
H -2.6817 -0.9316 5.6250
H 1.4018 -0.1917 3.0751
C 0.7024 -2.3464 -1.4954
H 1.2236 -0.5727 -4.2514
C 1.6425 1.3916 1.6132
H -1.0038 -1.0761 -1.8702
N -2.4932 -3.1361 3.0809
H -1.1759 -2.1205 -0.4740
H -1.9574 2.7448 -0.5629
C 2.0807 0.4509 -1.1963